Calculated conformers (isolated molecules, atoms numbered as in the SMILES, hydrogens last, machine-learned potential, ±0.4 kJ/mol)

CC(C)(C=O)n1cncc1O[C@@](F)(Cl)C[C@H](/C=N/O)S(C)(=O)=O

{"conformer": "1", "shape": "C1-C2-C4-O5 107°; C1-C2-N6-C7 -6°; C9-C10-O11-C12 49°; C10-O11-C12-F13 -59°; O11-C12-C15-C16 -59°", "delta_e_kj_per_mol": 0.00}
{"conformer": "2", "shape": "C1-C2-C4-O5 100°; C1-C2-N6-C7 -21°; C9-C10-O11-C12 47°; C10-O11-C12-F13 -66°; O11-C12-C15-C16 171°", "delta_e_kj_per_mol": 6.71}
{"conformer": "3", "shape": "C1-C2-C4-O5 -88°; C1-C2-N6-C7 14°; C9-C10-O11-C12 62°; C10-O11-C12-F13 52°; O11-C12-C15-C16 -47°", "delta_e_kj_per_mol": 14.43}
{"conformer": "4", "shape": "C1-C2-C4-O5 -132°; C1-C2-N6-C7 120°; C9-C10-O11-C12 -3°; C10-O11-C12-F13 -177°; O11-C12-C15-C16 55°; hydrogen bond O19-H···O5 2.20 Å", "delta_e_kj_per_mol": 24.10}
{"conformer": "5", "shape": "C1-C2-C4-O5 105°; C1-C2-N6-C7 160°; C9-C10-O11-C12 85°; C10-O11-C12-F13 52°; O11-C12-C15-C16 -179°", "delta_e_kj_per_mol": 24.21}

CC(C)(C=O)n1cncc1O[C@@](F)(Cl)C[C@H](/C=N\O)S(C)(=O)=O

{"conformer": "1", "shape": "C1-C2-C4-O5 103°; C1-C2-N6-C7 0°; C9-C10-O11-C12 -13°; C10-O11-C12-F13 -169°; O11-C12-C15-C16 58°; hydrogen bond O19-H···O5 2.19 Å", "delta_e_kj_per_mol": 0.00}
{"conformer": "2", "shape": "C1-C2-C4-O5 -105°; C1-C2-N6-C7 18°; C9-C10-O11-C12 -63°; C10-O11-C12-F13 -49°; O11-C12-C15-C16 -57°", "delta_e_kj_per_mol": 7.28}
{"conformer": "3", "shape": "C1-C2-C4-O5 -103°; C1-C2-N6-C7 18°; C9-C10-O11-C12 -59°; C10-O11-C12-F13 -48°; O11-C12-C15-C16 -52°", "delta_e_kj_per_mol": 7.52}
{"conformer": "4", "shape": "C1-C2-C4-O5 31°; C1-C2-N6-C7 -106°; C9-C10-O11-C12 -47°; C10-O11-C12-F13 -164°; O11-C12-C15-C16 175°", "delta_e_kj_per_mol": 11.10}
{"conformer": "5", "shape": "C1-C2-C4-O5 101°; C1-C2-N6-C7 4°; C9-C10-O11-C12 6°; C10-O11-C12-F13 -55°; O11-C12-C15-C16 -64°", "delta_e_kj_per_mol": 14.61}